## Conformers, calculated (gas phase, atoms numbered as in the SMILES, hydrogens last, machine-learned potential, ±0.1 kcal/mol)

### C[C@@H](C[C@@H](O)Cc1nccnn1)c1c(C(C)(C)C)coc1N

| conformer | shape | relative energy (kcal/mol) |
| --- | --- | --- |
| 1 | C1-C2-C3-C4 -174°; C2-C3-C4-O5 59°; C3-C4-O5-H30 173°; C3-C4-C6-C7 173°; C4-C6-C7-N8 -149°; hydrogen bond O5-H···N12 1.98 Å; hydrogen bond N22-H···O5 2.07 Å | 0.00 |
| 2 | C1-C2-C3-C4 175°; C2-C3-C4-O5 -87°; C3-C4-O5-H30 -179°; C3-C4-C6-C7 171°; C4-C6-C7-N8 -154°; hydrogen bond O5-H···N12 2.01 Å; hydrogen bond N22-H···O5 2.00 Å | 0.09 |
| 3 | C1-C2-C3-C4 -172°; C2-C3-C4-O5 57°; C3-C4-O5-H30 78°; C3-C4-C6-C7 -56°; C4-C6-C7-N8 130°; hydrogen bond O5-H···N12 2.02 Å; hydrogen bond N22-H···O5 2.03 Å | 0.25 |
| 4 | C1-C2-C3-C4 -179°; C2-C3-C4-O5 -72°; C3-C4-O5-H30 63°; C3-C4-C6-C7 54°; C4-C6-C7-N8 -109°; hydrogen bond N22-H···O5 2.28 Å | 1.27 |
| 5 | C1-C2-C3-C4 -66°; C2-C3-C4-O5 170°; C3-C4-O5-H30 174°; C3-C4-C6-C7 172°; C4-C6-C7-N8 40°; hydrogen bond O5-H···N8 2.05 Å | 2.64 |

### C[C@@H](C[C@H](O)Cc1nccnn1)c1c(C(C)(C)C)coc1N

| conformer | shape | relative energy (kcal/mol) |
| --- | --- | --- |
| 1 | C1-C2-C3-C4 -166°; C2-C3-C4-O5 56°; C3-C4-O5-H30 179°; C3-C4-C6-C7 -169°; C4-C6-C7-N8 147°; hydrogen bond O5-H···N12 2.03 Å | 0.00 |
| 2 | C1-C2-C3-C4 176°; C2-C3-C4-O5 -149°; C3-C4-O5-H30 -180°; C3-C4-C6-C7 -171°; C4-C6-C7-N8 152°; hydrogen bond O5-H···N12 2.06 Å | 0.38 |
| 3 | C1-C2-C3-C4 -65°; C2-C3-C4-O5 -55°; C3-C4-O5-H30 -170°; C3-C4-C6-C7 -171°; C4-C6-C7-N8 -46°; hydrogen bond O5-H···N8 2.04 Å | 1.52 |
| 4 | C1-C2-C3-C4 -161°; C2-C3-C4-O5 57°; C3-C4-O5-H30 65°; C3-C4-C6-C7 -59°; C4-C6-C7-N8 152° | 1.89 |
| 5 | C1-C2-C3-C4 169°; C2-C3-C4-O5 177°; C3-C4-O5-H30 -173°; C3-C4-C6-C7 63°; C4-C6-C7-N8 90° | 2.44 |

### C[C@@H](C[C@@H](O)c1c(C(=O)O)ccc2c1CCSC2)c1ccccc1

| conformer | shape | relative energy (kcal/mol) |
| --- | --- | --- |
| 1 | C1-C2-C3-C4 173°; C2-C3-C4-O5 48°; C3-C4-O5-H32 -84°; C3-C4-C6-C7 102°; C6-C7-C8-O9 -28° | 0.00 |
| 2 | C1-C2-C3-C4 -171°; C2-C3-C4-O5 66°; C3-C4-O5-H32 -172°; C3-C4-C6-C7 107°; C6-C7-C8-O9 139° | 0.37 |
| 3 | C1-C2-C3-C4 -169°; C2-C3-C4-O5 75°; C3-C4-O5-H32 -169°; C3-C4-C6-C7 -89°; C6-C7-C8-O9 65° | 0.61 |
| 4 | C1-C2-C3-C4 -59°; C2-C3-C4-O5 178°; C3-C4-O5-H32 66°; C3-C4-C6-C7 -53°; C6-C7-C8-O9 -34°; hydrogen bond O5-H···O9 1.88 Å | 1.01 |
| 5 | C1-C2-C3-C4 70°; C2-C3-C4-O5 74°; C3-C4-O5-H32 -63°; C3-C4-C6-C7 104°; C6-C7-C8-O9 -28° | 1.73 |